Relaxed molecules: calculated positions (Å); atoms in the order of the SMILES, hydrogens last

CC(=O)O/C=C\[C@@H]1C[C@H]1CN:

24
CC(=O)O/C=C\[C@@H]1C[C@H]1CN
C 3.352 -0.950 -2.043
C 2.339 0.101 -2.380
O 2.433 0.915 -3.256
O 1.268 0.005 -1.547
C 0.234 0.905 -1.749
C -0.856 0.836 -0.990
C -1.089 -0.138 0.086
C -2.502 -0.600 0.365
C -1.809 0.297 1.340
C -1.336 -0.250 2.662
N -0.163 0.407 3.228
H 3.620 -0.883 -0.992
H 4.227 -0.818 -2.668
H 2.918 -1.934 -2.213
H 0.397 1.621 -2.536
H -1.630 1.565 -1.188
H -0.312 -0.877 0.224
H -2.637 -1.635 0.645
H -3.289 -0.186 -0.248
H -2.131 1.332 1.356
H -2.141 -0.194 3.397
H -1.103 -1.310 2.537
H -0.373 1.376 3.430
H 0.583 0.417 2.543

Double bonds: C2=O3, C5=C6

C#CC/C=C\[SiH3]:

14
C#CC/C=C\[SiH3]
C -0.187 2.431 -2.193
C -0.374 1.792 -1.190
C -0.613 0.991 0.011
C -0.902 -0.448 -0.326
C -0.248 -1.500 0.178
Si 1.167 -1.428 1.388
H -0.017 3.001 -3.073
H 0.249 1.069 0.675
H -1.465 1.415 0.550
H -1.710 -0.596 -1.035
H -0.575 -2.480 -0.154
H 0.844 -0.565 2.543
H 2.388 -0.894 0.750
H 1.443 -2.790 1.878

Double bond: C4=C5
Triple bond: C1#C2